Calculated reaction thermochemistry (isolated molecules, 298.15 K, ±3 kJ/mol):

reaction	type	reaction enthalpy (kJ/mol)
OC(=CBr)CCC(O)Cl + hydrogen chloride (Cl) -> OCCCC(O)=CBr + chlorine (ClCl)	reverse of the chlorination of a saturated carbon	139.3
OCCCC1(O)CC=CCC1Br -> OCCCC(O)=CBr + 1,3-butadiene (C=CC=C)	reverse of the Diels-Alder reaction with 1,3-butadiene	156.2